**Geometry, calculated (isolated molecules, Å, at the energy minimum)**

45
C15H23BN2O4
C 3.9981 -2.7018 1.3648
O 4.5217 -0.3869 1.3109
C 2.2371 -0.9619 0.7724
C 3.6738 -1.2398 1.1650
H 2.3718 0.8351 -1.2750
H -2.3160 -1.0088 2.0357
O -0.1582 1.9259 0.5773
H 3.5904 -3.3058 0.5548
H 3.5324 -3.0456 2.2893
H 1.7309 0.4991 2.9854
H 1.5345 2.0936 2.2381
H -2.7498 0.9971 -4.6270
H 3.5406 1.3439 -0.0610
C 0.2187 0.5302 0.5305
C -4.4790 -0.0228 -1.2152
C 2.0445 1.1362 2.1551
H -0.1135 -0.0139 2.4541
H -4.1527 -0.0359 -3.3244
H 0.2641 0.5571 -1.6149
H -0.8488 2.0660 -0.0761
H 3.1133 1.2959 2.2637
C -1.9217 -0.1065 1.5623
H -5.5558 -0.0131 -1.3070
H -2.2739 0.8483 3.3295
C 2.4801 1.2985 -0.2936
N -0.4675 -0.2471 1.5363
H 0.0988 -0.6513 -4.5634
H 2.0839 2.3105 -0.3427
H -4.4850 -0.0097 0.9314
C -2.2815 -0.0354 -2.2625
H 0.1978 -1.0498 -0.9267
H 1.5963 -1.5794 1.4064
N -2.4449 1.0108 2.3454
O -1.9366 0.5089 -4.7539
C -2.4931 -0.0581 0.1591
C -3.6757 -0.0239 -2.3512
C -3.8840 -0.0336 0.0331
H 2.1333 -1.3824 -0.2336
H 5.0733 -2.8344 1.4320
B -1.4677 -0.0660 -3.6043
O -0.2664 -0.7038 -3.6767
C 1.7563 0.4949 0.7901
C -1.6875 -0.0543 -0.9805
C -0.1852 -0.0355 -0.8227
H -1.9473 1.8551 2.0895
SMILES: CC(=O)CC(C)(C)[C@@]1(O)Cc2c(B(O)O)cccc2[C@H](N)N1

17
C9H7N
C 1.7443 1.7141 1.1761
C 1.0539 0.9919 0.1547
H -1.8842 -1.4698 1.7540
C 0.0630 0.0666 0.4657
C 2.3282 2.3305 2.0336
N 0.7613 0.5661 -2.1928
H -2.9599 -2.6842 0.8808
C 1.3652 1.2035 -1.1952
C -0.5847 -0.6117 -0.5651
C -0.1873 -0.3154 -1.8708
H 2.1344 1.9155 -1.4632
C -1.6411 -1.6056 -0.3486
H -0.6661 -0.8223 -2.7005
H -1.9947 -2.1020 -1.2449
C -2.1860 -1.9339 0.8257
H 2.8396 2.8731 2.7891
H -0.1859 -0.1164 1.5013
SMILES: C#Cc1cncc(C=C)c1